Calculated conformers (gas phase, atoms numbered as in the SMILES, hydrogens last, from a machine-learned potential, ±0.1 kcal/mol)

**Br/C=C/C=C\C=C\Cc1ccccc1**

conformer: shape, relative energy (kcal/mol)
- 1: C2-C3-C4-C5 -180°; C4-C5-C6-C7 -180°; C6-C7-C8-C9 0°; C7-C8-C9-C10 -89°, 0.00
- 2: C2-C3-C4-C5 -179°; C4-C5-C6-C7 178°; C6-C7-C8-C9 -123°; C7-C8-C9-C10 -110°, 0.53
- 3: C2-C3-C4-C5 -180°; C4-C5-C6-C7 179°; C6-C7-C8-C9 -121°; C7-C8-C9-C10 79°, 0.60
- 4: C2-C3-C4-C5 -40°; C4-C5-C6-C7 173°; C6-C7-C8-C9 6°; C7-C8-C9-C10 83°, 2.65
- 5: C2-C3-C4-C5 175°; C4-C5-C6-C7 -45°; C6-C7-C8-C9 -117°; C7-C8-C9-C10 66°, 3.01

**COCCC(=O)[C@H](O)c1ccc([N+](=O)[O-])cc1**

- 1: C1-O2-C3-C4 -176°; O2-C3-C4-C5 60°; C3-C4-C5-O6 77°; C4-C5-C7-O8 27°; C5-C7-O8-H26 42°; hydrogen bond O8-H···O2 1.89 Å, 0.00
- 2: C1-O2-C3-C4 180°; O2-C3-C4-C5 -67°; C3-C4-C5-O6 -93°; C4-C5-C7-O8 -180°; C5-C7-O8-H26 5°; hydrogen bond O8-H···O6 1.95 Å, 0.10
- 3: C1-O2-C3-C4 174°; O2-C3-C4-C5 -63°; C3-C4-C5-O6 -54°; C4-C5-C7-O8 -177°; C5-C7-O8-H26 3°; hydrogen bond O8-H···O6 1.97 Å, 0.30
- 4: C1-O2-C3-C4 169°; O2-C3-C4-C5 -74°; C3-C4-C5-O6 -112°; C4-C5-C7-O8 29°; C5-C7-O8-H26 -66°; hydrogen bond O8-H···O2 1.88 Å, 0.66